# Reaction enthalpies from bond strengths, calculated (isolated molecules, 298.15 K, bond dissociation enthalpies in kJ/mol, machine-learned potential, ±2 kJ/mol)

C#Cc1cc(C(C)=O)[nH]n1 + hydrogen bromide (Br) → bromomethane (CBr) + C#Cc1cc(C=O)[nH]n1: ΔH 54.6 kJ/mol
  broken: C-C in C#Cc1cc(C(C)=O)[nH]n1 370.2, Br-H in hydrogen bromide (Br) 364.7
  formed: C-Br in bromomethane (CBr) 293.5, C-H in C#Cc1cc(C=O)[nH]n1 386.8

O=C(CBr)Cc1ccccc1 + hydrogen bromide (Br) → bromobenzene (Brc1ccccc1) + CC(=O)CBr: ΔH 27.0 kJ/mol
  broken: C-C in O=C(CBr)Cc1ccccc1 406.9, Br-H in hydrogen bromide (Br) 364.7
  formed: C-Br in bromobenzene (Brc1ccccc1) 343.3, C-H in CC(=O)CBr 401.3